Bond dissociation enthalpy by substituent (calculated, isolated molecules, 298.15 K, from a machine-learned potential, ±0.6 kcal/mol)

substituent	molecule	product	bond dissociation enthalpy (kcal/mol)
methoxy	COC(NC(=O)c1ccccc1)S(C)(=O)=O	COC([NH])S(C)(=O)=O + O=[C]c1ccccc1	94.5
cyclopropyl	CS(=O)(=O)C(NC(=O)c1ccccc1)C1CC1	CS(=O)(=O)C([NH])C1CC1 + O=[C]c1ccccc1	96.3
amino	CS(=O)(=O)C(N)NC(=O)c1ccccc1	CS(=O)(=O)C([NH])N + O=[C]c1ccccc1	96.4
mercapto	CS(=O)(=O)C(S)NC(=O)c1ccccc1	CS(=O)(=O)C([NH])S + O=[C]c1ccccc1	96.6
acetyl	CC(=O)C(NC(=O)c1ccccc1)S(C)(=O)=O	CC(=O)C([NH])S(C)(=O)=O + O=[C]c1ccccc1	99.0
carbamoyl	CS(=O)(=O)C(NC(=O)c1ccccc1)C(N)=O	CS(=O)(=O)C([NH])C(N)=O + O=[C]c1ccccc1	99.1
hydroxymethyl	CS(=O)(=O)C(CO)NC(=O)c1ccccc1	CS(=O)(=O)C([NH])CO + O=[C]c1ccccc1	99.2
aminomethyl	CS(=O)(=O)C(CN)NC(=O)c1ccccc1	CS(=O)(=O)C([NH])CN + O=[C]c1ccccc1	99.6